Effects of one substituent, calculated (isolated molecules, 298.15 K, from a machine-learned potential, ±0.02 eV)

**Bond dissociation enthalpy**

substituent,molecule,product,bond dissociation enthalpy (eV)
dihydroxyboryl,C=C(C)C(O)C(=O)CB(O)O,C=C(C)C([O])C(=O)CB(O)O + [H],4.585
methyl,C=C(C)C(O)C(=O)CC,C=C(C)C([O])C(=O)CC + [H],4.647
4-(trifluoromethyl)phenyl,C=C(C)C(O)C(=O)Cc1ccc(C(F)(F)F)cc1,C=C(C)C([O])C(=O)Cc1ccc(C(F)(F)F)cc1 + [H],4.652
4-chlorophenyl,C=C(C)C(O)C(=O)Cc1ccc(Cl)cc1,C=C(C)C([O])C(=O)Cc1ccc(Cl)cc1 + [H],4.675
fluoromethyl,C=C(C)C(O)C(=O)CCF,C=C(C)C([O])C(=O)CCF + [H],4.686

**Deprotonation enthalpy**

substituent,molecule,product,deprotonation enthalpy (eV)
4-cyanophenyl,N#Cc1ccc(CC(=O)NCC(N)=O)cc1,N#Cc1ccc([CH-]C(=O)NCC(N)=O)cc1,14.469
trifluoromethyl,NC(=O)CNC(=O)CC(F)(F)F,NC(=O)CNC(=O)[CH-]C(F)(F)F,14.952
vinyl,C=CCC(=O)NCC(N)=O,C=C[CH-]C(=O)NCC(N)=O,15.175
phenoxy,NC(=O)CNC(=O)COc1ccccc1,NC(=O)CNC(=O)[CH-]Oc1ccccc1,15.519
dimethylamino,CN(C)CC(=O)NCC(N)=O,CN(C)[CH-]C(=O)NCC(N)=O,15.744

**Hydrolysis of the C(=O)-O bond with O**

substituent,molecule,product,reaction enthalpy (eV)
methoxy,CCc1cccc(C(=O)OCOC)c1,CCc1cccc(C(=O)O)c1 + COCO,0.050
trifluoromethyl,CCc1cccc(C(=O)OCC(F)(F)F)c1,CCc1cccc(C(=O)O)c1 + OCC(F)(F)F,0.090
cyano,CCc1cccc(C(=O)OCC#N)c1,CCc1cccc(C(=O)O)c1 + N#CCO,0.113
hydroxymethyl,CCc1cccc(C(=O)OCCO)c1,CCc1cccc(C(=O)O)c1 + OCCO,0.173
cyclopropyl,CCc1cccc(C(=O)OCC2CC2)c1,CCc1cccc(C(=O)O)c1 + OCC1CC1,0.183